Calculated positions (Å), a relaxed molecule. Atoms in the order of the SMILES, hydrogens last

## PCOc1ccccc1

atom,x (Å),y (Å),z (Å)
P1,0.511,0.053,-3.851
C2,0.472,-0.501,-2.095
O3,-0.006,0.524,-1.242
C4,-0.093,0.236,0.090
C5,0.260,-0.983,0.657
C6,0.126,-1.159,2.035
C7,-0.352,-0.138,2.841
C8,-0.702,1.080,2.259
C9,-0.575,1.270,0.894
H10,1.159,1.282,-3.611
H11,-0.781,0.618,-3.861
H12,-0.170,-1.384,-2.032
H13,1.485,-0.801,-1.809
H14,0.637,-1.794,0.052
H15,0.400,-2.110,2.471
H16,-0.453,-0.284,3.906
H17,-1.078,1.886,2.874
H18,-0.842,2.206,0.425

Bonds of each atom but hydrogen, with their lengths:
P1: C2 1.842, H10 1.410, H11 1.410
C2: P1 1.842, O3 1.417, H12 1.094, H13 1.095
O3: C2 1.417, C4 1.366
C4: O3 1.366, C5 1.390, C9 1.396
C5: C4 1.390, C6 1.396, H14 1.080
C6: C5 1.396, C7 1.386, H15 1.081
C7: C6 1.386, C8 1.395, H16 1.080
C8: C7 1.395, C9 1.384, H17 1.081
C9: C4 1.396, C8 1.384, H18 1.080

Aromatic bonds: C4:C5, C4:C9, C5:C6, C6:C7, C7:C8, C8:C9